Calculated conformers (isolated molecules, atoms numbered as in the SMILES, hydrogens last, machine-learned potential, ±0.004 eV)

CO[C@H]1C[C@H](Br)C(=O)O1:

conformer	shape	energy above the lowest (eV)
1	C1-O2-C3-C4 179°	0.000
2	C1-O2-C3-C4 175°	0.015
3	C1-O2-C3-C4 -57°	0.138
4	C1-O2-C3-C4 -56°	0.151
5	C1-O2-C3-C4 87°	0.167

CO[C@H]1C[C@@H](Br)C(=O)O1:

conformer	shape	energy above the lowest (eV)
1	C1-O2-C3-C4 179°	0.000
2	C1-O2-C3-C4 176°	0.041
3	C1-O2-C3-C4 -57°	0.141
4	C1-O2-C3-C4 83°	0.163
5	C1-O2-C3-C4 78°	0.222

C=C[C@H](N/C=C\S)OC(F)(F)F:

conformer	shape	energy above the lowest (eV)
1	C1-C2-C3-N4 131°; C2-C3-N4-C5 -57°; C3-N4-C5-C6 -155°; C5-C6-S7-H20 115°; C2-C3-O8-C9 -145°	0.000
2	C1-C2-C3-N4 -16°; C2-C3-N4-C5 169°; C3-N4-C5-C6 157°; C5-C6-S7-H20 -116°; C2-C3-O8-C9 -111°	0.008
3	C1-C2-C3-N4 -17°; C2-C3-N4-C5 169°; C3-N4-C5-C6 156°; C5-C6-S7-H20 95°; C2-C3-O8-C9 -110°	0.013
4	C1-C2-C3-N4 -125°; C2-C3-N4-C5 173°; C3-N4-C5-C6 158°; C5-C6-S7-H20 93°; C2-C3-O8-C9 -107°	0.043
5	C1-C2-C3-N4 -127°; C2-C3-N4-C5 172°; C3-N4-C5-C6 157°; C5-C6-S7-H20 97°; C2-C3-O8-C9 48°	0.113

NCB[C@H]1CO1:

conformer	shape	energy above the lowest (eV)
1	H7-N1-C2-B3 48°; N1-C2-B3-C4 160°; C2-B3-C4-C5 -61°	0.000
2	H7-N1-C2-B3 59°; N1-C2-B3-C4 3°; C2-B3-C4-C5 131°	0.015
3	H7-N1-C2-B3 -173°; N1-C2-B3-C4 175°; C2-B3-C4-C5 -62°	0.022
4	H7-N1-C2-B3 -163°; N1-C2-B3-C4 -161°; C2-B3-C4-C5 136°	0.033

C=C[C@H]1C=C1S(C)(=O)=O:

conformer	shape	energy above the lowest (eV)
1	C1-C2-C3-C4 154°; C4-C5-S6-C7 132°	0.000
2	C1-C2-C3-C4 148°; C4-C5-S6-C7 -142°	0.003
3	C1-C2-C3-C4 -63°; C4-C5-S6-C7 -139°	0.030

C=CN[C@H](C=C)SC:

conformer	shape	energy above the lowest (eV)
1	C1-C2-N3-C4 18°; C2-N3-C4-C5 -81°; N3-C4-C5-C6 -10°; N3-C4-S7-C8 71°	0.000
2	C1-C2-N3-C4 -5°; C2-N3-C4-C5 -76°; N3-C4-C5-C6 -4°; N3-C4-S7-C8 -67°	0.016
3	C1-C2-N3-C4 -16°; C2-N3-C4-C5 -159°; N3-C4-C5-C6 -20°; N3-C4-S7-C8 56°	0.038
4	C1-C2-N3-C4 153°; C2-N3-C4-C5 -77°; N3-C4-C5-C6 0°; N3-C4-S7-C8 -64°	0.038
5	C1-C2-N3-C4 -146°; C2-N3-C4-C5 -72°; N3-C4-C5-C6 -16°; N3-C4-S7-C8 66°	0.046